Computed tautomeric equilibria (isolated molecules, 298.15 K, from a machine-learned potential, ±0.5 kcal/mol):

| tautomer A | tautomer B | ΔH (A to B) (kcal/mol) | ΔG (A to B) (kcal/mol) |
| --- | --- | --- | --- |
| C=C(O)NCN=C(O)C(N)Br | CC(=O)NCNC(=O)C(N)Br | -40.0 | -41.3 |
| CC(O)=NCNC(=O)C(N)Br | CC(=O)NCNC(=O)C(N)Br | -16.3 | -16.5 |
| CC(O)=NCNC(O)=C(N)Br | CC(=O)NCNC(=O)C(N)Br | -38.1 | -39.1 |
| CC(O)=NCN=C(O)C(N)Br | CC(=O)NCNC(=O)C(N)Br | -25.7 | -27.3 |
| CC=C1C=CNC(Cl)=N1 | CCc1ccnc(Cl)n1 | -17.3 | -16.5 |
| N#CCSC=[N+]([O-])O | N#CCSC[N+](=O)[O-] | -10.8 | -10.7 |
| C=C(O)OC1CC(=C(O)O)CO1 | CC(=O)OC1CC(C(=O)O)CO1 | -50.5 | -49.7 |
| C=C(O)OC1CC(C(=O)O)CO1 | CC(=O)OC1CC(C(=O)O)CO1 | -25.4 | -25.1 |
| CC(=O)OC1CC(=C(O)O)CO1 | CC(=O)OC1CC(C(=O)O)CO1 | -25.4 | -24.0 |
| C#CC1=CC=CC(=NC(C)=O)C1C(C)=O | C#Cc1cccc(NC(C)=O)c1C(C)=O | -33.9 | -32.7 |
| C#Cc1cccc(N=C(C)O)c1C(=C)O | C#Cc1cccc(NC(C)=O)c1C(C)=O | -22.3 | -22.6 |
| C#CC1=C(C(=C)O)C(=NC(=C)O)CC=C1 | C#Cc1cccc(NC(C)=O)c1C(C)=O | -61.3 | -61.5 |
| C#CC1=C(C(=C)O)C(=NC(C)=O)C=CC1 | C#Cc1cccc(NC(C)=O)c1C(C)=O | -41.7 | -41.7 |